Distorted molecules, calculated positions (Å) and forces (eV/Å, ±0.009). Atoms in the order of the SMILES, hydrogens last

## COc1ccc(C[C@@](O)(C#N)NC(C)=O)cc1

Energy above the relaxed shape: 0.800 eV

| atom | x (Å) | y (Å) | z (Å) | Fx (eV/Å) | Fy (eV/Å) | Fz (eV/Å) |
| --- | --- | --- | --- | --- | --- | --- |
| C1 | 1.714 | -0.059 | -4.507 | 1.757 | 0.867 | -0.176 |
| O2 | 2.377 | -0.405 | -3.274 | 0.579 | 1.139 | -2.026 |
| C3 | 1.603 | -0.630 | -2.238 | 0.194 | -1.326 | 2.344 |
| C4 | 0.226 | -0.693 | -2.241 | -0.430 | 0.422 | -1.444 |
| C5 | -0.454 | -1.057 | -1.087 | -1.591 | 0.037 | -0.676 |
| C6 | 0.142 | -1.373 | 0.082 | 2.501 | 0.508 | 1.246 |
| C7 | -0.601 | -1.658 | 1.335 | -1.520 | 0.289 | 0.134 |
| C8 | -0.750 | -0.428 | 2.325 | 0.532 | -2.822 | 0.404 |
| O9 | -1.673 | -0.890 | 3.285 | 0.244 | 2.525 | 1.037 |
| C10 | 0.588 | -0.168 | 2.942 | 0.075 | 0.077 | 0.304 |
| N11 | 1.639 | 0.016 | 3.394 | -0.238 | -0.076 | -0.146 |
| N12 | -1.181 | 0.716 | 1.653 | 0.641 | -0.811 | -4.941 |
| C13 | -1.585 | 1.796 | 2.240 | -1.030 | 2.715 | 1.521 |
| C14 | -1.936 | 3.020 | 1.410 | 1.095 | -0.549 | -0.995 |
| O15 | -1.703 | 1.821 | 3.456 | -0.143 | 0.152 | 0.953 |
| C16 | 1.575 | -1.261 | 0.118 | -1.005 | -0.268 | -2.271 |
| C17 | 2.309 | -0.992 | -1.029 | -2.635 | 0.814 | -0.428 |
| H18 | 2.508 | 0.195 | -5.264 | -0.759 | -0.414 | 1.006 |
| H19 | 1.047 | 0.798 | -4.425 | 0.062 | 0.062 | 0.345 |
| H20 | 1.167 | -0.900 | -4.819 | -0.759 | -1.058 | -0.642 |
| H21 | -0.355 | -0.491 | -3.168 | 0.541 | -0.156 | 0.928 |
| H22 | -1.536 | -1.129 | -1.131 | -0.039 | 0.036 | -0.111 |
| H23 | -0.160 | -2.475 | 1.908 | -0.006 | 0.158 | 0.018 |
| H24 | -1.662 | -1.950 | 1.089 | 1.010 | 0.310 | 0.343 |
| H25 | -1.807 | -0.040 | 3.854 | 0.039 | -1.812 | -1.032 |
| H26 | -1.009 | 0.769 | 0.616 | -0.214 | -0.386 | 1.638 |
| H27 | -1.454 | 3.900 | 1.845 | 0.097 | -0.288 | -0.090 |
| H28 | -2.993 | 3.197 | 1.475 | -0.482 | -0.095 | -0.144 |
| H29 | -1.602 | 2.882 | 0.340 | -0.517 | 0.349 | 1.089 |
| H30 | 2.115 | -1.514 | 0.963 | 0.786 | -0.368 | 1.781 |
| H31 | 3.356 | -0.946 | -1.030 | 1.214 | -0.035 | 0.029 |

## C/N=C(/CF)CSC

Energy above the relaxed shape: 0.951 eV

| atom | x (Å) | y (Å) | z (Å) | Fx (eV/Å) | Fy (eV/Å) | Fz (eV/Å) |
| --- | --- | --- | --- | --- | --- | --- |
| C1 | -0.037 | 2.109 | -0.297 | -4.027 | 0.467 | -1.561 |
| N2 | -0.556 | 0.945 | -1.139 | 3.555 | -2.002 | 1.280 |
| C3 | 0.174 | -0.192 | -0.975 | -3.695 | 3.767 | 0.581 |
| C4 | -0.349 | -1.327 | -1.715 | -1.875 | 0.548 | -1.697 |
| F5 | 0.667 | -2.010 | -2.273 | 1.387 | -1.493 | -0.244 |
| C6 | 1.163 | -0.505 | 0.053 | 1.545 | 3.140 | 1.395 |
| S7 | 0.625 | -1.647 | 1.320 | -0.689 | 0.582 | 0.480 |
| C8 | -0.637 | -0.562 | 2.104 | 1.765 | -0.053 | 1.347 |
| H9 | -0.147 | 1.923 | 0.752 | 0.088 | -0.127 | 0.574 |
| H10 | -0.758 | 2.978 | -0.576 | 1.384 | -1.337 | 0.608 |
| H11 | 0.933 | 2.387 | -0.557 | 1.576 | 0.313 | -0.379 |
| H12 | -1.025 | -1.957 | -1.137 | 0.383 | -0.252 | 0.157 |
| H13 | -0.906 | -0.919 | -2.561 | -0.333 | -0.015 | 0.241 |
| H14 | 1.978 | -0.926 | -0.461 | 1.226 | -1.009 | -0.399 |
| H15 | 1.618 | 0.478 | 0.521 | -1.032 | -1.931 | -0.686 |
| H16 | -1.143 | -1.130 | 2.866 | -0.062 | -0.388 | 0.218 |
| H17 | -1.347 | -0.243 | 1.418 | -1.228 | 0.497 | -1.464 |
| H18 | -0.205 | 0.333 | 2.607 | 0.033 | -0.705 | -0.454 |

## O=C(O)[C@@H](CCCl)C(F)F

Energy above the relaxed shape: 1.486 eV

| atom | x (Å) | y (Å) | z (Å) | Fx (eV/Å) | Fy (eV/Å) | Fz (eV/Å) |
| --- | --- | --- | --- | --- | --- | --- |
| O1 | -1.722 | -0.456 | -1.237 | -1.958 | -0.750 | -0.123 |
| C2 | -0.626 | -0.060 | -1.310 | 3.495 | 1.684 | -1.574 |
| O3 | 0.002 | 0.387 | -2.512 | -3.456 | -1.614 | -0.310 |
| C4 | 0.367 | 0.126 | -0.191 | 1.510 | 0.379 | -4.028 |
| C5 | -0.208 | -0.259 | 1.034 | 1.618 | 0.881 | 6.417 |
| C6 | -1.247 | 0.749 | 1.606 | 0.424 | -2.794 | 2.507 |
| Cl7 | -0.637 | 2.339 | 1.751 | 0.898 | 1.575 | 0.398 |
| C8 | 1.660 | -0.573 | -0.591 | -1.133 | -4.353 | 4.656 |
| F9 | 2.566 | -0.533 | 0.484 | -0.713 | 0.877 | -1.806 |
| F10 | 1.340 | -1.988 | -0.573 | 0.256 | 1.533 | -0.613 |
| H11 | -0.740 | 0.136 | -3.178 | 1.991 | 0.832 | 1.152 |
| H12 | 0.698 | 1.139 | -0.279 | -0.293 | 1.128 | 0.471 |
| H13 | 0.691 | -0.264 | 1.846 | -2.020 | 0.022 | -1.678 |
| H14 | -0.566 | -1.254 | 1.082 | -0.653 | -0.865 | -0.337 |
| H15 | -2.055 | 0.856 | 0.982 | -1.978 | -0.176 | -1.451 |
| H16 | -1.651 | 0.379 | 2.648 | 0.971 | 0.706 | -2.043 |
| H17 | 2.090 | -0.424 | -1.515 | 1.040 | 0.938 | -1.640 |

## C=C/C=C(/O)C(=O)c1ccco1

Energy above the relaxed shape: 1.517 eV

| atom | x (Å) | y (Å) | z (Å) | Fx (eV/Å) | Fy (eV/Å) | Fz (eV/Å) |
| --- | --- | --- | --- | --- | --- | --- |
| C1 | 0.228 | 0.491 | 3.050 | 2.181 | 0.708 | 8.130 |
| C2 | -0.089 | 0.410 | 1.860 | -2.776 | -1.773 | -8.520 |
| C3 | -0.739 | 1.502 | 1.123 | 0.348 | -0.850 | -0.969 |
| C4 | -1.139 | 1.522 | -0.181 | 0.518 | 0.131 | 0.542 |
| O5 | -1.761 | 2.643 | -0.617 | -1.187 | -0.588 | -2.076 |
| C6 | -1.015 | 0.484 | -1.256 | -0.554 | 0.900 | 1.019 |
| O7 | -1.802 | 0.487 | -2.185 | -0.481 | 0.398 | -0.360 |
| C8 | -0.016 | -0.522 | -1.211 | 3.381 | -1.845 | 0.040 |
| C9 | 0.063 | -1.756 | -1.754 | 2.334 | -0.228 | 0.747 |
| C10 | 1.480 | -2.272 | -1.438 | -7.162 | -4.552 | -4.681 |
| C11 | 2.024 | -1.333 | -0.835 | 3.317 | 3.823 | 2.609 |
| O12 | 1.266 | -0.274 | -0.681 | -1.901 | 2.701 | 0.992 |
| H13 | 0.140 | 1.415 | 3.634 | -0.074 | -0.148 | -0.441 |
| H14 | 0.607 | -0.318 | 3.674 | -0.019 | -0.057 | -0.502 |
| H15 | -0.064 | -0.567 | 1.270 | 0.243 | 1.313 | 1.152 |
| H16 | -0.983 | 2.382 | 1.674 | -0.109 | 0.526 | 0.351 |
| H17 | -2.178 | 2.374 | -1.508 | 0.795 | 0.616 | 1.763 |
| H18 | -0.679 | -2.187 | -2.352 | -0.811 | -0.803 | -0.507 |
| H19 | 1.700 | -3.233 | -1.825 | 0.929 | -0.492 | 0.222 |
| H20 | 3.005 | -1.234 | -0.478 | 1.027 | 0.220 | 0.490 |